**Computed isomers of C8H9F3O (gas phase, 298.15 K, ±0.5 kcal/mol)**

{"isomer": "C#C[C@H]1CC[C@H](OC(F)(F)F)C1", "relative_enthalpy_kcal_per_mol": 10.9}
{"isomer": "C=C[C@H]1C[C@@H]1/C=C\\OC(F)(F)F", "relative_enthalpy_kcal_per_mol": 21.3}
{"isomer": "C=CC/C=C/C(=C)OC(F)(F)F", "relative_enthalpy_kcal_per_mol": 12.2}
{"isomer": "FC(F)(F)/C=C/[C@H]1C[C@H]1[C@H]1CO1", "relative_enthalpy_kcal_per_mol": 31.7}
{"isomer": "CC(=O)[C@H]1C[C@@H]1/C=C/C(F)(F)F", "relative_enthalpy_kcal_per_mol": 0.0}
{"isomer": "FC(F)(F)OCC#CC1CCC1", "relative_enthalpy_kcal_per_mol": 33.7}